Conformers, computed (gas phase, atoms numbered as in the SMILES, hydrogens last, ±0.4 kJ/mol):

NC(=O)[C@@H]1COC(=O)[C@@H]1Br

conformer	shape	relative energy (kJ/mol)
1	H11-N1-C2-O3 162°; N1-C2-C4-C5 169°	0.0
2	H11-N1-C2-O3 -10°; N1-C2-C4-C5 3°	6.3
3	H11-N1-C2-O3 -158°; N1-C2-C4-C5 22°	6.4
4	H11-N1-C2-O3 162°; N1-C2-C4-C5 -152°	8.7
5	H11-N1-C2-O3 -7°; N1-C2-C4-C5 42°	8.9

NC(=O)[C@@H]1COC(=O)[C@H]1Br

conformer	shape	relative energy (kJ/mol)
1	H11-N1-C2-O3 174°; N1-C2-C4-C5 177°	0.0
2	H11-N1-C2-O3 166°; N1-C2-C4-C5 -146°	0.3
3	H11-N1-C2-O3 0°; N1-C2-C4-C5 35°	5.2
4	H11-N1-C2-O3 171°; N1-C2-C4-C5 -87°	6.1
5	H11-N1-C2-O3 -1°; N1-C2-C4-C5 -173°	7.0

NC(=O)[C@@H]1COC(=O)[C@@H]1C(=O)O

conformer	shape	relative energy (kJ/mol)
1	H13-N1-C2-O3 163°; N1-C2-C4-C5 -171°; C7-C9-C10-O11 -164°; C9-C10-O12-H19 -6°; hydrogen bond N1-H···O11 2.02 Å; hydrogen bond O12-H···O8 1.75 Å	0.0
2	H13-N1-C2-O3 13°; N1-C2-C4-C5 -120°; C7-C9-C10-O11 -154°; C9-C10-O12-H19 -10°; hydrogen bond O12-H···O8 1.81 Å	3.1
3	H13-N1-C2-O3 165°; N1-C2-C4-C5 159°; C7-C9-C10-O11 134°; C9-C10-O12-H19 -179°	14.7
4	H13-N1-C2-O3 -9°; N1-C2-C4-C5 -34°; C7-C9-C10-O11 -76°; C9-C10-O12-H19 -178°	16.3
5	H13-N1-C2-O3 175°; N1-C2-C4-C5 159°; C7-C9-C10-O11 -59°; C9-C10-O12-H19 -179°	17.8

NC(=O)[C@@H]1COC(=O)[C@H]1C(=O)O

conformer	shape	relative energy (kJ/mol)
1	H13-N1-C2-O3 173°; N1-C2-C4-C5 -176°; C7-C9-C10-O11 148°; C9-C10-O12-H19 11°; hydrogen bond N1-H···O11 1.99 Å; hydrogen bond O12-H···O8 1.79 Å	0.0
2	H13-N1-C2-O3 5°; N1-C2-C4-C5 -162°; C7-C9-C10-O11 108°; C9-C10-O12-H19 178°; hydrogen bond N1-H···O11 2.28 Å	14.9

NC(=O)[C@@H]1COC(=O)[C@@H]1N

conformer	shape	relative energy (kJ/mol)
1	H11-N1-C2-O3 2°; N1-C2-C4-C5 137°; C7-C9-N10-H17 146°; hydrogen bond N1-H···N10 1.95 Å	0.0
2	H11-N1-C2-O3 7°; N1-C2-C4-C5 -106°; C7-C9-N10-H17 66°	9.4
3	H11-N1-C2-O3 160°; N1-C2-C4-C5 135°; C7-C9-N10-H17 -55°; hydrogen bond N1-H···N10 2.07 Å	9.6
4	H11-N1-C2-O3 177°; N1-C2-C4-C5 -37°; C7-C9-N10-H17 177°; hydrogen bond N10-H···O3 2.26 Å	13.3

NC(=O)[C@@H]1COC(=O)[C@H]1N

conformer	shape	relative energy (kJ/mol)
1	H11-N1-C2-O3 174°; N1-C2-C4-C5 163°; C7-C9-N10-H17 -64°; hydrogen bond N1-H···N10 2.22 Å	0.0
2	H11-N1-C2-O3 -178°; N1-C2-C4-C5 35°; C7-C9-N10-H17 -176°	21.3